Calculated positions (Å) and forces (eV/Å, ±0.009), a distorted molecule. Atoms in the order of the SMILES, hydrogens last

CP(C)CC(=O)/C=C/[SiH3]

Energy above the relaxed shape: 0.507 eV

atom x y z Fx Fy Fz
C1 -0.917 2.958 0.566 0.364 -0.325 -0.871
P2 0.620 2.489 -0.344 -0.705 -0.101 0.316
C3 1.282 1.378 0.918 3.762 -0.642 -0.958
C4 -0.106 1.276 -1.523 0.315 -1.917 0.463
C5 -0.840 0.072 -0.849 1.104 1.648 -0.797
O6 -1.993 0.204 -0.511 -0.241 -0.550 0.230
C7 -0.019 -1.157 -0.628 -0.940 -1.017 0.881
C8 -0.552 -2.246 -0.018 -1.186 0.492 -0.312
Si9 0.397 -3.822 0.251 -1.094 -0.199 1.115
H10 -1.566 3.544 -0.055 -0.264 0.471 -0.365
H11 -1.485 2.115 0.905 -0.152 -0.572 0.199
H12 -0.603 3.537 1.393 0.219 0.710 0.936
H13 0.708 0.705 1.480 -1.433 -0.890 0.381
H14 2.155 0.741 0.444 -1.613 1.099 0.707
H15 1.823 1.966 1.653 0.041 0.356 0.121
H16 0.694 0.863 -2.169 -0.412 0.481 0.144
H17 -0.831 1.837 -2.068 -0.446 0.250 -0.691
H18 1.023 -1.204 -0.906 0.115 0.409 -0.227
H19 -1.664 -2.208 0.245 1.573 0.100 -0.291
H20 1.751 -3.662 -0.208 0.609 -0.004 -0.320
H21 0.385 -4.130 1.732 0.125 0.118 -0.556
H22 -0.349 -4.932 -0.388 0.258 0.083 -0.105